Torsional energies, calculated (gas phase, the rest relaxed at each angle, atoms numbered as in the SMILES, hydrogens last, ±0.004 eV)

C=C/C=N/S(C)(=O)=O

| C3-N4-S5-C6 angle (degrees) | torsional energy (eV) |
| --- | --- |
| -150 | 0.016 |
| -120 | 0.004 |
| -90 | 0.090 |
| -60 | 0.212 |
| -30 | 0.227 |
| 0 | 0.200 |
| 30 | 0.227 |
| 60 | 0.212 |
| 90 | 0.090 |
| 120 | 0.004 |
| 150 | 0.016 |
| 180 | 0.049 |

CCC(C)(C)c1ccc(Cl)cc1

| C1-C2-C3-C4 angle (degrees) | torsional energy (eV) |
| --- | --- |
| -150 | 0.103 |
| -120 | 0.236 |
| -90 | 0.083 |
| -60 | 0.002 |
| -30 | 0.122 |
| 0 | 0.254 |
| 30 | 0.122 |
| 60 | 0.002 |
| 90 | 0.083 |
| 120 | 0.236 |
| 150 | 0.103 |
| 180 | 0.000 |

C#CCCC(C)=O

| C2-C3-C4-C5 angle (degrees) | torsional energy (eV) |
| --- | --- |
| -150 | 0.052 |
| -120 | 0.110 |
| -90 | 0.056 |
| -60 | 0.048 |
| -30 | 0.149 |
| 0 | 0.246 |
| 30 | 0.149 |
| 60 | 0.048 |
| 90 | 0.056 |
| 120 | 0.110 |
| 150 | 0.052 |
| 180 | 0.000 |